Calculated conformers (isolated molecules, atoms numbered as in the SMILES, hydrogens last, ±0.4 kJ/mol):

**C[Si](C)(CC(=O)O)[C@@H]1CCCO1**

| conformer | shape | relative energy (kJ/mol) |
| --- | --- | --- |
| 1 | C1-Si2-C4-C5 173°; Si2-C4-C5-O6 102°; C4-C5-O7-H21 6°; C1-Si2-C8-C9 38°; hydrogen bond O7-H···O12 1.85 Å | 0.0 |
| 2 | C1-Si2-C4-C5 -173°; Si2-C4-C5-O6 84°; C4-C5-O7-H21 178°; C1-Si2-C8-C9 60° | 1.2 |
| 3 | C1-Si2-C4-C5 174°; Si2-C4-C5-O6 92°; C4-C5-O7-H21 179°; C1-Si2-C8-C9 -173° | 1.8 |
| 4 | C1-Si2-C4-C5 61°; Si2-C4-C5-O6 -88°; C4-C5-O7-H21 -178°; C1-Si2-C8-C9 -179° | 2.4 |
| 5 | C1-Si2-C4-C5 -56°; Si2-C4-C5-O6 88°; C4-C5-O7-H21 178°; C1-Si2-C8-C9 -179° | 4.7 |

**C[Si](C)(CC(=O)O)[C@@H]1CNCC[C@H](S(=O)(=O)c2ccnnc2)C1**

| conformer | shape | relative energy (kJ/mol) |
| --- | --- | --- |
| 1 | C1-Si2-C4-C5 74°; Si2-C4-C5-O6 93°; C4-C5-O7-H32 179°; C1-Si2-C8-C9 -40°; C12-C13-S14-O15 45° | 0.0 |
| 2 | C1-Si2-C4-C5 168°; Si2-C4-C5-O6 -95°; C4-C5-O7-H32 -177°; C1-Si2-C8-C9 -68°; C12-C13-S14-O15 176° | 2.5 |
| 3 | C1-Si2-C4-C5 -65°; Si2-C4-C5-O6 -102°; C4-C5-O7-H32 -177°; C1-Si2-C8-C9 -171°; C12-C13-S14-O15 -170° | 7.6 |
| 4 | C1-Si2-C4-C5 179°; Si2-C4-C5-O6 83°; C4-C5-O7-H32 178°; C1-Si2-C8-C9 67°; C12-C13-S14-O15 177° | 9.2 |
| 5 | C1-Si2-C4-C5 -38°; Si2-C4-C5-O6 73°; C4-C5-O7-H32 176°; C1-Si2-C8-C9 -166°; C12-C13-S14-O15 -170° | 13.7 |

**C[Si](C)(CC(=O)O)Cc1c(OCF)nnn1CS(=O)(=O)CNO**

| conformer | shape | relative energy (kJ/mol) |
| --- | --- | --- |
| 1 | C1-Si2-C4-C5 42°; Si2-C4-C5-O6 -80°; C4-C5-O7-H32 -176°; C1-Si2-C8-C9 -57°; Si2-C8-C9-C10 83° | 0.0 |
| 2 | C1-Si2-C4-C5 74°; Si2-C4-C5-O6 -71°; C4-C5-O7-H32 -170°; C1-Si2-C8-C9 5°; Si2-C8-C9-C10 80°; hydrogen bond O7-H···O19 2.00 Å | 2.1 |
| 3 | C1-Si2-C4-C5 173°; Si2-C4-C5-O6 -87°; C4-C5-O7-H32 -158°; C1-Si2-C8-C9 122°; Si2-C8-C9-C10 -68°; hydrogen bond O7-H···O19 1.97 Å | 2.2 |
| 4 | C1-Si2-C4-C5 -172°; Si2-C4-C5-O6 -85°; C4-C5-O7-H32 -177°; C1-Si2-C8-C9 -47°; Si2-C8-C9-C10 81°; hydrogen bond O23-H···O20 2.29 Å | 3.1 |
| 5 | C1-Si2-C4-C5 37°; Si2-C4-C5-O6 -100°; C4-C5-O7-H32 -178°; C1-Si2-C8-C9 171°; Si2-C8-C9-C10 87° | 8.9 |

**C[Si](C)(CC(=O)O)NNc1cncnc1**

| conformer | shape | relative energy (kJ/mol) |
| --- | --- | --- |
| 1 | C1-Si2-C4-C5 -72°; Si2-C4-C5-O6 -78°; C4-C5-O7-H24 -178°; C1-Si2-N8-N9 167°; Si2-N8-N9-C10 140°; hydrogen bond N9-H···O6 2.18 Å | 0.0 |
| 2 | C1-Si2-C4-C5 172°; Si2-C4-C5-O6 71°; C4-C5-O7-H24 177°; C1-Si2-N8-N9 178°; Si2-N8-N9-C10 88°; hydrogen bond N9-H···O6 2.06 Å | 2.2 |
| 3 | C1-Si2-C4-C5 -66°; Si2-C4-C5-O6 88°; C4-C5-O7-H24 179°; C1-Si2-N8-N9 170°; Si2-N8-N9-C10 137° | 5.4 |
| 4 | C1-Si2-C4-C5 56°; Si2-C4-C5-O6 79°; C4-C5-O7-H24 178°; C1-Si2-N8-N9 54°; Si2-N8-N9-C10 -117° | 14.5 |
| 5 | C1-Si2-C4-C5 -79°; Si2-C4-C5-O6 77°; C4-C5-O7-H24 177°; C1-Si2-N8-N9 59°; Si2-N8-N9-C10 -129° | 18.4 |

**C[Si](C)(CC(=O)O)c1cccnc1**

| conformer | shape | relative energy (kJ/mol) |
| --- | --- | --- |
| 1 | C1-Si2-C4-C5 152°; Si2-C4-C5-O6 82°; C4-C5-O7-H22 177°; C1-Si2-C8-C9 152° | 0.0 |
| 2 | C1-Si2-C4-C5 -69°; Si2-C4-C5-O6 79°; C4-C5-O7-H22 178°; C1-Si2-C8-C9 -2° | 1.2 |
| 3 | C1-Si2-C4-C5 -159°; Si2-C4-C5-O6 104°; C4-C5-O7-H22 178°; C1-Si2-C8-C9 74° | 1.7 |
| 4 | C1-Si2-C4-C5 -177°; Si2-C4-C5-O6 -87°; C4-C5-O7-H22 -178°; C1-Si2-C8-C9 136° | 4.4 |

**C[Si](C)(CC(=O)O[C@@H]1C[C@@H]2O[C@@]21S(C)(=O)=O)[C@@H]1CCN1**

| conformer | shape | relative energy (kJ/mol) |
| --- | --- | --- |
| 1 | C1-Si2-C4-C5 -54°; Si2-C4-C5-O6 -109°; C4-C5-O7-C8 -176°; C5-O7-C8-C9 162°; O11-C12-S13-C14 -66° | 0.0 |
| 2 | C1-Si2-C4-C5 -85°; Si2-C4-C5-O6 85°; C4-C5-O7-C8 166°; C5-O7-C8-C9 -179°; O11-C12-S13-C14 -72° | 3.9 |
| 3 | C1-Si2-C4-C5 52°; Si2-C4-C5-O6 81°; C4-C5-O7-C8 174°; C5-O7-C8-C9 173°; O11-C12-S13-C14 -70° | 8.0 |
| 4 | C1-Si2-C4-C5 -167°; Si2-C4-C5-O6 93°; C4-C5-O7-C8 174°; C5-O7-C8-C9 171°; O11-C12-S13-C14 -67° | 8.2 |
| 5 | C1-Si2-C4-C5 161°; Si2-C4-C5-O6 90°; C4-C5-O7-C8 175°; C5-O7-C8-C9 173°; O11-C12-S13-C14 -69° | 8.2 |